## Acidities (computed, isolated molecules, 298.15 K, from a machine-learned potential, ±0.6 kcal/mol)

### C=CC1CCC(OC(C)=O)C(C(C)=O)C1

ion formed: atom; deprotonation enthalpy (kcal/mol)
- C=CC1CCC(OC(C)=O)[C-](C(C)=O)C1: C; 358.7
- C=CC1CCC(OC(C)=O)C(C([CH2-])=O)C1: C; 360.6
- C=CC1CCC(OC([CH2-])=O)C(C(C)=O)C1: C; 364.3

### C=CC1CCC(S(C)(=O)=O)C(C(N)=O)C1

- C=CC1CCC(S(C)(=O)=O)C(C([NH-])=O)C1: N; 348.9
- C=CC1CCC(S(C)(=O)=O)[C-](C(N)=O)C1: C; 358.3
- C=CC1CCC(S([CH2-])(=O)=O)C(C(N)=O)C1: C; 359.3
- C=CC1CC[C-](S(C)(=O)=O)C(C(N)=O)C1: C; 359.8